Geometry (calculated, isolated molecules, Å, at the energy minimum)

C=CO[C@@H](/C=C\[C@@H]1CO1)c1ccco1, C11H12O3:

26
C11H12O3
H 2.362 0.788 0.728
H 1.654 0.255 2.965
C 0.806 -0.274 -0.378
O 1.825 -0.444 -1.350
C 1.089 -0.125 2.123
O -1.390 0.724 -0.200
C 1.512 -1.191 -2.442
H -3.121 1.854 -0.329
O 0.044 -1.740 3.651
C 0.334 -1.725 -2.764
C -0.096 -0.923 2.478
H -0.515 0.190 4.333
H 0.673 1.968 -2.407
H 0.273 -2.311 -3.667
C -0.844 -0.628 3.703
C -1.429 2.388 -1.687
C -2.132 1.737 -0.732
H -1.895 -0.878 3.753
C -0.151 1.740 -1.756
C 1.493 0.162 0.884
H 2.387 -1.318 -3.062
H -0.565 -1.591 -2.184
H 0.289 -1.225 -0.222
C -0.189 0.746 -0.838
H -0.641 -1.402 1.675
H -1.773 3.222 -2.272

Rotational constants (GHz): 0.925, 0.487, 0.373

C=CO[C@@H](/C=C/[C@@H]1CO1)c1cccs1, C11H12O2S:

26
C11H12O2S
C 0.819 -1.159 -3.385
H 0.958 2.450 -1.805
C 0.102 3.038 -1.517
H 2.239 -0.090 -2.057
H 0.896 -0.554 4.220
H -1.567 0.253 1.967
C 1.224 -0.410 -2.245
H 1.485 -1.476 -4.172
C 0.183 -1.368 4.202
C -0.520 -1.421 -3.377
H -1.691 -1.957 3.246
C 0.205 -0.400 1.054
C 0.186 -0.125 -1.403
H 1.185 1.141 -0.039
H 1.009 -1.127 1.066
H -1.098 -1.948 -4.118
H -0.035 4.001 -1.982
C -0.744 -0.450 1.985
O 0.386 -2.318 3.154
C -0.745 -1.456 3.069
H -0.093 -1.795 5.157
C -0.813 2.636 -0.636
S -1.291 -0.773 -1.993
C 0.241 0.584 -0.078
O -0.843 1.485 0.085
H -1.677 3.239 -0.396

Rotational constants (GHz): 0.909, 0.378, 0.308

C=CO[C@@H](/C=C\[C@H]1CO1)c1cccs1, C11H12O2S:

26
C11H12O2S
C 2.252 0.779 -1.364
H -0.606 -2.367 -3.120
C 1.063 0.798 -0.692
C 3.039 1.939 -1.120
H -0.979 0.184 -0.654
H -2.736 -2.680 -2.043
H -0.212 -1.915 2.428
O 0.182 -1.034 -1.853
C 0.211 -1.168 0.534
C -1.651 -0.347 2.024
H -2.250 1.320 3.345
C 0.009 -0.270 -0.660
C -1.477 0.950 2.685
H 1.053 -1.842 0.426
H 4.007 2.118 -1.562
H 2.790 3.761 0.087
H 2.538 -0.032 -2.016
H -2.573 -0.882 2.234
C -0.492 -1.195 1.666
C -2.023 -2.005 -1.596
H -0.471 1.314 2.856
O -1.851 0.873 1.308
H -2.299 -1.505 -0.682
S 0.897 2.234 0.241
C 2.430 2.810 -0.264
C -0.851 -1.839 -2.209

Rotational constants (GHz): 0.786, 0.560, 0.370